Isomers of C9H17NO, calculated (isolated molecules, 298.15 K, ±2 kJ/mol)

isomer: relative enthalpy (kJ/mol)
OCC[C@@H]1CC[C@H]2NCC[C@@H]12: 0.0
OCCN1C[C@H]2CCC[C@H]2C1: 7.3
C1CC[C@@H]2COCN[C@H]2CC1: 9.4
C1CN[C@@H]2CCOCC[C@H]2C1: 21.5